**Reaction enthalpies from bond strengths, computed (gas phase, 298.15 K, bond dissociation enthalpies in kJ/mol, from a machine-learned potential, ±3 kJ/mol)**

O=[N+]([O-])c1ccc2ccc(O)cc2n1 + N → Nc1ccc2ccc(O)cc2n1 + O=[NH+][O-]: ΔH -10.4 kJ/mol
  broken: C-N in O=[N+]([O-])c1ccc2ccc(O)cc2n1 275.1, N-H in N 448.6
  formed: C-N in Nc1ccc2ccc(O)cc2n1 439.6, N-H in O=[NH+][O-] 294.5

O=Cc1nc(Cc2ccccc2)c[nH]1 + BrBr → O=Cc1nc(Br)c[nH]1 + BrCc1ccccc1: ΔH 3.0 kJ/mol
  broken: C-C in O=Cc1nc(Cc2ccccc2)c[nH]1 409.1, Br-Br in BrBr 192.5
  formed: C-Br in O=Cc1nc(Br)c[nH]1 353.8, C-Br in BrCc1ccccc1 244.8

CO[SiH2]c1ccc(C)cc1 + CCl → Cc1ccc(C)cc1 + CO[SiH2]Cl: ΔH -138.5 kJ/mol
  broken: C-Si in CO[SiH2]c1ccc(C)cc1 428.0, C-Cl in CCl 349.7
  formed: C-C in Cc1ccc(C)cc1 431.9, Si-Cl in CO[SiH2]Cl 484.3